**Electron affinities of radicals (calculated, isolated molecules, 298.15 K, ±2 kJ/mol)**

radical: anion, electron affinity (kJ/mol)
[C]#CC1C=CC=CC=C1: [C-]#CC1C=CC=CC=C1, 297.4
[CH2]C(=O)C1CCCSC1: [CH2-]C(=O)C1CCCSC1, 203.4
CC(=O)[C]1CCCSC1: CC(=O)[C-]1CCCSC1, 167.5